**Geometry and vibrations of N#CC/C=C\C=N\B(O)O, C5H7BN2O2, calculated (isolated molecules, Å, at the energy minimum)**

Vibrational wavenumbers, cm⁻¹: 63, 95, 106, 128, 141, 176, 223, 326, 353, 407, 448, 499, 554, 596, 676, 680, 700, 761, 855, 912, 949, 972, 988, 1005, 1026, 1056, 1094, 1246, 1255, 1353, 1357, 1423, 1440, 1452, 1460, 1674, 1737, 2297, 3019, 3068, 3117, 3172, 3191, 3767, 3866
Zero-point energy: 333 kJ/mol
Entropy at 298.15 K (vibrations below 60 cm^-1 counted as 60): 418.1 J/(mol K)
Rotational constants (GHz): 2.059, 0.987, 0.734

17
N#CC/C=C\C=N\B(O)O
N 0.902 1.125 -2.042
C -0.011 1.357 -1.372
C -1.179 1.654 -0.540
C -0.865 1.799 0.932
C -0.187 0.933 1.696
C 0.407 -0.325 1.222
N -0.004 -0.909 0.174
B 0.602 -2.063 -0.461
O 0.369 -3.306 0.042
O 1.340 -1.908 -1.592
H -1.893 0.847 -0.698
H -1.622 2.576 -0.912
H -1.239 2.702 1.396
H -0.014 1.194 2.732
H 1.242 -0.705 1.820
H 0.757 -3.982 -0.515
H 1.396 -0.989 -1.880